Relaxed molecules, computed positions (Å). Atoms in the order of the SMILES, hydrogens last

# N#CC[C@H](Cl)Cc1ccc(C(F)(F)F)cc1

25
N#CC[C@H](Cl)Cc1ccc(C(F)(F)F)cc1
N 3.659 -1.619 1.041
C 3.024 -0.708 1.359
C 2.217 0.463 1.703
C 2.238 1.486 0.569
Cl 1.311 2.913 1.124
C 1.693 0.960 -0.760
C 0.319 0.352 -0.678
C 0.169 -1.021 -0.478
C -1.094 -1.591 -0.372
C -2.220 -0.784 -0.469
C -3.588 -1.394 -0.405
F -4.057 -1.682 -1.628
F -3.597 -2.534 0.292
F -4.476 -0.570 0.163
C -2.088 0.584 -0.681
C -0.823 1.146 -0.784
H 2.610 0.913 2.613
H 1.194 0.143 1.896
H 3.254 1.843 0.417
H 2.401 0.208 -1.115
H 1.704 1.782 -1.474
H 1.046 -1.652 -0.410
H -1.201 -2.653 -0.215
H -2.969 1.206 -0.761
H -0.721 2.209 -0.948

Bonds of each atom but hydrogen, with their lengths:
N1: C2 1.155
C2: N1 1.155, C3 1.463
C3: C2 1.463, C4 1.527, H17 1.089, H18 1.089
C4: C3 1.527, Cl5 1.790, C6 1.530, H19 1.088
Cl5: C4 1.790
C6: C4 1.530, C7 1.505, H20 1.092, H21 1.089
C7: C6 1.505, C8 1.396, C16 1.395
C8: C7 1.396, C9 1.390, H22 1.083
C9: C8 1.390, C10 1.389, H23 1.079
C10: C9 1.389, C11 1.499, C15 1.391
C11: C10 1.499, F12 1.341, F13 1.336, F14 1.338
F12: C11 1.341
F13: C11 1.336
F14: C11 1.338
C15: C10 1.391, C16 1.388, H24 1.081
C16: C7 1.395, C15 1.388, H25 1.080

Triple bond: N1#C2
Aromatic bonds: C7:C8, C7:C16, C8:C9, C9:C10, C10:C15, C15:C16

Angles: N1–C2–C3 178°, C2–C3–C4 111°, C3–C4–Cl5 107°, C3–C4–C6 114°, Cl5–C4–C6 111°, C4–C6–C7 115°, C6–C7–C8 120°, C6–C7–C16 121°, C8–C7–C16 119°, C7–C8–C9 121°, C8–C9–C10 120°, C9–C10–C11 120°, C9–C10–C15 120°, C11–C10–C15 120°, C10–C11–F12 112°, C10–C11–F13 112°, C10–C11–F14 112°, F12–C11–F13 107°, F12–C11–F14 107°, F13–C11–F14 107°, C10–C15–C16 120°, C7–C16–C15 121°

# FC(F)c1cc(Cc2ccccc2)on1

24
FC(F)c1cc(Cc2ccccc2)on1
F 2.661 1.457 -3.182
C 2.479 2.402 -2.225
F 1.441 3.175 -2.630
C 2.150 1.752 -0.926
C 1.058 0.908 -0.600
C 1.271 0.622 0.706
C 0.545 -0.208 1.709
C -0.689 -0.832 1.116
C -1.896 -0.136 1.101
C -3.025 -0.693 0.510
C -2.957 -1.954 -0.073
C -1.756 -2.656 -0.060
C -0.629 -2.095 0.530
O 2.392 1.237 1.138
N 2.946 1.957 0.089
H 3.374 3.015 -2.160
H 0.256 0.573 -1.231
H 0.286 0.422 2.562
H 1.223 -0.979 2.078
H -1.952 0.846 1.551
H -3.956 -0.145 0.506
H -3.834 -2.388 -0.532
H -1.696 -3.636 -0.510
H 0.305 -2.641 0.536

Bonds of each atom but hydrogen, with their lengths:
F1: C2 1.357
C2: F1 1.357, F3 1.356, C4 1.489, H16 1.087
F3: C2 1.356
C4: C2 1.489, C5 1.418, N15 1.306
C5: C4 1.418, C6 1.354, H17 1.074
C6: C5 1.354, C7 1.491, O14 1.350
C7: C6 1.491, C8 1.505, H18 1.092, H19 1.091
C8: C7 1.505, C9 1.393, C13 1.394
C9: C8 1.393, C10 1.391, H20 1.082
C10: C9 1.391, C11 1.391, H21 1.080
C11: C10 1.391, C12 1.391, H22 1.081
C12: C11 1.391, C13 1.390, H23 1.080
C13: C8 1.394, C12 1.390, H24 1.082
O14: C6 1.350, N15 1.388
N15: C4 1.306, O14 1.388

Aromatic bonds: C4:C5, C4:N15, C5:C6, C6:O14, C8:C9, C8:C13, C9:C10, C10:C11, C11:C12, C12:C13, O14:N15

Angles: F1–C2–F3 107°, F1–C2–C4 110°, F3–C2–C4 110°, C2–C4–C5 129°, C2–C4–N15 118°, C5–C4–N15 113°, C4–C5–C6 103°, C5–C6–C7 134°, C5–C6–O14 110°, C7–C6–O14 116°, C6–C7–C8 111°, C7–C8–C9 120°, C7–C8–C13 120°, C9–C8–C13 119°, C8–C9–C10 121°, C9–C10–C11 120°, C10–C11–C12 120°, C11–C12–C13 120°, C8–C13–C12 121°, C6–O14–N15 109°, C4–N15–O14 105°

# C/C(=C\OC(F)(F)F)CF

16
C/C(=C\OC(F)(F)F)CF
C 0.820 1.654 -0.442
C -0.047 0.461 -0.686
C -0.201 -0.541 0.174
O 0.492 -0.542 1.374
C 0.207 -1.560 2.208
F 0.481 -2.748 1.665
F -1.080 -1.581 2.556
F 0.938 -1.413 3.294
C -0.778 0.385 -1.982
F -1.652 1.462 -2.097
H 1.318 1.594 0.521
H 0.219 2.561 -0.473
H 1.577 1.738 -1.223
H -0.841 -1.393 -0.002
H -1.365 -0.529 -2.064
H -0.089 0.450 -2.825

Bonds of each atom but hydrogen, with their lengths:
C1: C2 1.495, H11 1.086, H12 1.088, H13 1.091
C2: C1 1.495, C3 1.329, C9 1.490
C3: C2 1.329, O4 1.386, H14 1.080
O4: C3 1.386, C5 1.347
C5: O4 1.347, F6 1.335, F7 1.333, F8 1.317
F6: C5 1.335
F7: C5 1.333
F8: C5 1.317
C9: C2 1.490, F10 1.392, H15 1.089, H16 1.091
F10: C9 1.392

Double bond: C2=C3

Angles: C1–C2–C3 124°, C1–C2–C9 118°, C3–C2–C9 118°, C2–C3–O4 120°, C3–O4–C5 116°, O4–C5–F6 112°, O4–C5–F7 112°, O4–C5–F8 108°, F6–C5–F7 107°, F6–C5–F8 109°, F7–C5–F8 109°, C2–C9–F10 110°

# C[S@](=O)[C@H](Br)CC[SiH3]

19
C[S@](=O)[C@H](Br)CC[SiH3]
C 2.773 1.160 -1.485
S 1.185 1.286 -0.655
O 1.476 1.734 0.729
C 0.878 -0.507 -0.498
Br 0.427 -1.203 -2.255
C -0.216 -0.761 0.525
C -1.556 -0.093 0.222
Si -2.862 -0.522 1.491
H 3.128 2.180 -1.602
H 3.451 0.598 -0.846
H 2.650 0.689 -2.457
H 1.812 -0.986 -0.207
H 0.174 -0.394 1.478
H -0.335 -1.842 0.616
H -1.914 -0.392 -0.766
H -1.440 0.993 0.201
H -3.085 -1.984 1.499
H -2.416 -0.111 2.838
H -4.135 0.155 1.173

Bonds of each atom but hydrogen, with their lengths:
C1: S2 1.796, H9 1.086, H10 1.088, H11 1.087
S2: C1 1.796, O3 1.484, C4 1.826
O3: S2 1.484
C4: S2 1.826, Br5 1.943, C6 1.519, H12 1.089
Br5: C4 1.943
C6: C4 1.519, C7 1.528, H13 1.093, H14 1.091
C7: C6 1.528, Si8 1.871, H15 1.093, H16 1.092
Si8: C7 1.871, H17 1.479, H18 1.477, H19 1.476

Double bond: S2=O3

Angles: C1–S2–O3 106°, C1–S2–C4 97°, O3–S2–C4 104°, S2–C4–Br5 108°, S2–C4–C6 110°, Br5–C4–C6 112°, C4–C6–C7 115°, C6–C7–Si8 112°

# C/C(=C\c1ccncc1)CN

23
C/C(=C\c1ccncc1)CN
C 0.673 -1.707 -1.027
C 0.091 -1.306 0.296
C -0.289 -0.066 0.636
C -0.177 1.148 -0.184
C 0.932 1.452 -0.977
C 0.945 2.632 -1.707
N -0.046 3.526 -1.707
C -1.098 3.242 -0.933
C -1.204 2.093 -0.162
C -0.085 -2.460 1.247
N -0.526 -2.064 2.576
H 1.750 -1.868 -0.951
H 0.234 -2.654 -1.348
H 0.491 -0.965 -1.800
H -0.780 0.055 1.593
H 1.788 0.794 -1.006
H 1.802 2.876 -2.324
H -1.896 3.974 -0.928
H -2.084 1.928 0.445
H -0.837 -3.134 0.827
H 0.856 -3.027 1.248
H 0.218 -1.584 3.063
H -0.756 -2.882 3.122

Bonds of each atom but hydrogen, with their lengths:
C1: C2 1.500, H12 1.092, H13 1.092, H14 1.087
C2: C1 1.500, C3 1.341, C10 1.506
C3: C2 1.341, C4 1.469, H15 1.082
C4: C3 1.469, C5 1.397, C9 1.396
C5: C4 1.397, C6 1.388, H16 1.080
C6: C5 1.388, N7 1.335, H17 1.084
N7: C6 1.335, C8 1.337
C8: N7 1.337, C9 1.388, H18 1.083
C9: C4 1.396, C8 1.388, H19 1.082
C10: C2 1.506, N11 1.455, H20 1.094, H21 1.099
N11: C10 1.455, H22 1.010, H23 1.010

Double bond: C2=C3
Aromatic bonds: C4:C5, C4:C9, C5:C6, C6:N7, N7:C8, C8:C9

Angles: C1–C2–C3 126°, C1–C2–C10 113°, C3–C2–C10 121°, C2–C3–C4 127°, C3–C4–C5 124°, C3–C4–C9 120°, C5–C4–C9 116°, C4–C5–C6 119°, C5–C6–N7 124°, C6–N7–C8 116°, N7–C8–C9 124°, C4–C9–C8 120°, C2–C10–N11 114°

# CC(=O)c1cccc(/C=C\c2ccncc2)c1

30
CC(=O)c1cccc(/C=C\c2ccncc2)c1
C 0.991 -0.409 -2.797
C 1.562 0.908 -2.339
O 2.488 1.431 -2.926
C 0.970 1.559 -1.130
C 1.531 2.751 -0.664
C 1.001 3.374 0.455
C -0.080 2.806 1.124
C -0.637 1.603 0.689
C -1.773 1.018 1.421
C -2.029 -0.283 1.627
C -1.179 -1.427 1.252
C -1.741 -2.568 0.681
C -0.917 -3.633 0.336
N 0.403 -3.647 0.534
C 0.932 -2.561 1.109
C 0.197 -1.444 1.481
C -0.112 1.000 -0.458
H -0.055 -0.290 -3.083
H 1.562 -0.759 -3.651
H 1.029 -1.149 -1.996
H 2.371 3.171 -1.200
H 1.428 4.300 0.812
H -0.489 3.294 2.000
H -2.482 1.732 1.827
H -2.956 -0.538 2.127
H -2.804 -2.623 0.493
H -1.338 -4.519 -0.121
H 2.001 -2.589 1.279
H 0.689 -0.600 1.943
H -0.563 0.089 -0.822

Bonds of each atom but hydrogen, with their lengths:
C1: C2 1.507, H18 1.091, H19 1.085, H20 1.091
C2: C1 1.507, O3 1.215, C4 1.495
O3: C2 1.215
C4: C2 1.495, C5 1.397, C17 1.391
C5: C4 1.397, C6 1.386, H21 1.081
C6: C5 1.386, C7 1.392, H22 1.080
C7: C6 1.392, C8 1.395, H23 1.083
C8: C7 1.395, C9 1.473, C17 1.398
C9: C8 1.473, C10 1.342, H24 1.085
C10: C9 1.342, C11 1.474, H25 1.084
C11: C10 1.474, C12 1.394, C16 1.395
C12: C11 1.394, C13 1.390, H26 1.081
C13: C12 1.390, N14 1.335, H27 1.082
N14: C13 1.335, C15 1.338
C15: N14 1.338, C16 1.388, H28 1.083
C16: C11 1.395, C15 1.388, H29 1.081
C17: C4 1.391, C8 1.398, H30 1.080

Double bonds: C2=O3, C9=C10
Aromatic bonds: C4:C5, C4:C17, C5:C6, C6:C7, C7:C8, C8:C17, C11:C12, C11:C16, C12:C13, C13:N14, N14:C15, C15:C16

Angles: C1–C2–O3 121°, C1–C2–C4 118°, O3–C2–C4 120°, C2–C4–C5 119°, C2–C4–C17 122°, C5–C4–C17 120°, C4–C5–C6 120°, C5–C6–C7 120°, C6–C7–C8 121°, C7–C8–C9 120°, C7–C8–C17 119°, C9–C8–C17 122°, C8–C9–C10 127°, C9–C10–C11 127°, C10–C11–C12 120°, C10–C11–C16 122°, C12–C11–C16 117°, C11–C12–C13 119°, C12–C13–N14 124°, C13–N14–C15 117°, N14–C15–C16 124°, C11–C16–C15 119°, C4–C17–C8 121°

# C[Si](C)(C)/C=N\OC(=O)CCCl

26
C[Si](C)(C)/C=N\OC(=O)CCCl
C 2.216 1.125 -0.975
Si 2.047 -0.232 0.285
C 3.504 -0.234 1.450
C 1.841 -1.900 -0.512
C 0.538 0.119 1.388
N -0.685 0.227 1.035
O -0.775 0.041 -0.380
C -2.040 0.145 -0.875
O -2.184 0.002 -2.057
C -3.158 0.427 0.092
C -4.470 0.511 -0.656
Cl -5.796 0.841 0.493
H 2.262 2.106 -0.500
H 3.136 0.992 -1.548
H 1.376 1.119 -1.668
H 4.429 -0.430 0.906
H 3.615 0.730 1.950
H 3.401 -1.002 2.217
H 2.735 -2.157 -1.081
H 0.989 -1.901 -1.192
H 1.685 -2.679 0.234
H 0.639 0.254 2.463
H -3.185 -0.353 0.851
H -2.949 1.353 0.627
H -4.706 -0.419 -1.162
H -4.467 1.315 -1.383

Bonds of each atom but hydrogen, with their lengths:
C1: Si2 1.859, H13 1.091, H14 1.092, H15 1.089
Si2: C1 1.859, C3 1.865, C4 1.860, C5 1.902
C3: Si2 1.865, H16 1.091, H17 1.092, H18 1.090
C4: Si2 1.860, H19 1.090, H20 1.090, H21 1.090
C5: Si2 1.902, N6 1.277, H22 1.088
N6: C5 1.277, O7 1.430
O7: N6 1.430, C8 1.362
C8: O7 1.362, O9 1.199, C10 1.505
O9: C8 1.199
C10: C8 1.505, C11 1.513, H23 1.089, H24 1.090
C11: C10 1.513, Cl12 1.785, H25 1.085, H26 1.084
Cl12: C11 1.785

Double bonds: C5=N6, C8=O9

Angles: C1–Si2–C3 111°, C1–Si2–C4 112°, C1–Si2–C5 109°, C3–Si2–C4 111°, C3–Si2–C5 105°, C4–Si2–C5 109°, Si2–C5–N6 128°, C5–N6–O7 109°, N6–O7–C8 114°, O7–C8–O9 117°, O7–C8–C10 118°, O9–C8–C10 125°, C8–C10–C11 110°, C10–C11–Cl12 110°

# N#C/C=C/OCB(O)O

15
N#C/C=C/OCB(O)O
N 1.422 2.940 -3.002
C 1.080 2.596 -1.950
C 0.653 2.190 -0.655
C 0.725 0.899 -0.298
O 0.342 0.492 0.919
C 0.367 -0.938 1.127
B -0.961 -1.633 0.611
O -2.009 -0.913 0.136
O -1.023 -2.985 0.667
H 0.284 2.940 0.028
H 1.102 0.142 -0.977
H 0.474 -1.071 2.202
H 1.262 -1.362 0.668
H -1.854 0.033 0.171
H -1.865 -3.327 0.355

Bonds of each atom but hydrogen, with their lengths:
N1: C2 1.158
C2: N1 1.158, C3 1.423
C3: C2 1.423, C4 1.341, H10 1.079
C4: C3 1.341, O5 1.339, H11 1.085
O5: C4 1.339, C6 1.445
C6: O5 1.445, B7 1.585, H12 1.088, H13 1.092
B7: C6 1.585, O8 1.357, O9 1.355
O8: B7 1.357, H14 0.959
O9: B7 1.355, H15 0.961

Double bond: C3=C4
Triple bond: N1#C2

Angles: N1–C2–C3 179°, C2–C3–C4 120°, C3–C4–O5 121°, C4–O5–C6 115°, O5–C6–B7 112°, C6–B7–O8 122°, C6–B7–O9 118°, O8–B7–O9 121°